**Computed proton affinities (isolated molecules, 298.15 K, from a machine-learned potential, ±0.5 kcal/mol)**

c1ccc(CCOc2cccc(C3CC3)c2)cc1

ion formed,atom,proton affinity (kcal/mol)
c1ccc(CC[OH+]c2cccc(C3CC3)c2)cc1,O,201.0

Sc1cccc(NCBr)c1

ion formed,atom,proton affinity (kcal/mol)
Sc1cccc([NH2+]CBr)c1,N,206.6
[SH2+]c1cccc(NCBr)c1,S,191.1

CSC(=O)CBr

ion formed,atom,proton affinity (kcal/mol)
CSC(=[OH+])CBr,O,197.7
C[SH+]C(=O)CBr,S,184.9

C#CCC(CN)Cc1ccc(C)cc1

ion formed,atom,proton affinity (kcal/mol)
C#CCC(C[NH3+])Cc1ccc(C)cc1,N,230.7

CC(=O)NCSCc1ccco1

ion formed,atom,proton affinity (kcal/mol)
CC(=[OH+])NCSCc1ccco1,O,216.6
CC(=O)NC[SH+]Cc1ccco1,S,205.7

Oc1nccc(C2CC2)n1

ion formed,atom,proton affinity (kcal/mol)
Oc1nc(C2CC2)cc[nH+]1,N,222.9
Oc1nccc(C2CC2)[nH+]1,N,220.3
[OH2+]c1nccc(C2CC2)n1,O,179.9

CS(=O)(=O)CCCC[N+](=O)[O-]

ion formed,atom,proton affinity (kcal/mol)
CS(=O)(=[OH+])CCCC[N+](=O)[O-],O,200.7

CC(C)(C)CC=CCCN

ion formed,atom,proton affinity (kcal/mol)
CC(C)(C)CC=CCC[NH3+],N,225.1

CSc1ccc(Br)s1

ion formed,atom,proton affinity (kcal/mol)
C[SH+]c1ccc(Br)s1,S,195.6

C#CCC(O)CCc1ccccc1

ion formed,atom,proton affinity (kcal/mol)
C#CCC([OH2+])CCc1ccccc1,O,199.6

CC(=O)OCSC(C)=O

ion formed,atom,proton affinity (kcal/mol)
CC(=O)OCSC(C)=[OH+],O,207.9
CC(=O)SCOC(C)=[OH+],O,207.4
CC(=O)OC[SH+]C(C)=O,S,187.2